Bond lengths and angles (calculated, gas phase, atoms numbered as in the SMILES, hydrogens last)

CN(C)C(=O)[C@H]1OCCC[C@H]1Cl:

bond: length (Å)
- C1-N2: 1.452
- N2-C3: 1.452
- N2-C4: 1.350
- C4=O5: 1.227
- C4-C6: 1.528
- C6-O7: 1.408
- O7-C8: 1.423
- C8-C9: 1.517
- C9-C10: 1.524
- C10-C11: 1.520
- C11-Cl12: 1.799
- C11-C6: 1.527
- C1-H13: 1.092
- C1-H14: 1.090
- C1-H15: 1.079
- C3-H16: 1.092
- C3-H17: 1.084
- C3-H18: 1.088
- C6-H19: 1.098
- C8-H20: 1.098
- C8-H21: 1.087
- C9-H22: 1.090
- C9-H23: 1.090
- C10-H24: 1.094
- C10-H25: 1.088
- C11-H26: 1.086

angle: value (degrees)
- C1-N2-C3: 114.4
- C1-N2-C4: 127.1
- C3-N2-C4: 116.7
- N2-C4-O5: 122.4
- N2-C4-C6: 123.0
- O5-C4-C6: 114.7
- C4-C6-O7: 115.6
- C4-C6-C11: 110.2
- O7-C6-C11: 112.4
- C6-O7-C8: 111.2
- O7-C8-C9: 111.2
- C8-C9-C10: 109.8
- C9-C10-C11: 110.9
- C10-C11-Cl12: 110.0

CN(CC(N)=O)c1ccccc1OC(=O)c1ncn[nH]1:

bond: length (Å)
- C1-N2: 1.462
- N2-C3: 1.452
- C3-C4: 1.516
- C4-N5: 1.343
- C4=O6: 1.224
- N2-C7: 1.425
- C7:C8: 1.402
- C8:C9: 1.384
- C9:C10: 1.393
- C10:C11: 1.383
- C11:C12: 1.390
- C12-O13: 1.391
- O13-C14: 1.367
- C14=O15: 1.193
- C14-C16: 1.475
- C16:N17: 1.323
- N17:C18: 1.351
- C18:N19: 1.329
- N19:N20: 1.339
- C12:C7: 1.396
- N20:C16: 1.346
- C1-H21: 1.089
- C1-H22: 1.096
- C1-H23: 1.085
- C3-H24: 1.093
- C3-H25: 1.091
- N5-H26: 1.004
- N5-H27: 1.003
- C8-H28: 1.082
- C9-H29: 1.080
- C10-H30: 1.080
- C11-H31: 1.080
- C18-H32: 1.075
- N20-H33: 1.025

angle: value (degrees)
- C1-N2-C3: 110.7
- C1-N2-C7: 113.4
- C3-N2-C7: 119.8
- N2-C3-C4: 113.9
- C3-C4-N5: 115.2
- C3-C4-O6: 121.6
- N5-C4-O6: 123.1
- N2-C7-C8: 116.7
- N2-C7-C12: 126.5
- C8-C7-C12: 116.8
- C7-C8-C9: 121.9
- C8-C9-C10: 120.0
- C9-C10-C11: 119.3
- C10-C11-C12: 120.2

C=NOC(=O)Cc1ccccc1:

bond: length (Å)
- C1=N2: 1.271
- N2-O3: 1.410
- O3-C4: 1.373
- C4=O5: 1.197
- C4-C6: 1.508
- C6-C7: 1.513
- C7:C8: 1.395
- C8:C9: 1.390
- C9:C10: 1.391
- C10:C11: 1.390
- C11:C12: 1.391
- C12:C7: 1.392
- C1-H13: 1.079
- C1-H14: 1.084
- C6-H15: 1.085
- C6-H16: 1.088
- C8-H17: 1.083
- C9-H18: 1.081
- C10-H19: 1.081
- C11-H20: 1.081
- C12-H21: 1.081

angle: value (degrees)
- C1-N2-O3: 109.1
- N2-O3-C4: 114.1
- O3-C4-O5: 116.8
- O3-C4-C6: 118.5
- O5-C4-C6: 124.7
- C4-C6-C7: 110.8
- C6-C7-C8: 120.0
- C6-C7-C12: 120.8
- C8-C7-C12: 119.2
- C7-C8-C9: 120.4
- C8-C9-C10: 120.1
- C9-C10-C11: 119.7
- C10-C11-C12: 120.1
- C11-C12-C7: 120.5

O[C@H](C#C[C@@H]1CCc2ccccc2C1)c1nnn[nH]1:

bond: length (Å)
- O1-C2: 1.424
- C2-C3: 1.463
- C3#C4: 1.207
- C4-C5: 1.465
- C5-C6: 1.533
- C6-C7: 1.522
- C7-C8: 1.511
- C8:C9: 1.397
- C9:C10: 1.387
- C10:C11: 1.392
- C11:C12: 1.387
- C12:C13: 1.397
- C13-C14: 1.509
- C2-C15: 1.496
- C15:N16: 1.310
- N16:N17: 1.362
- N17:N18: 1.289
- N18:N19: 1.343
- C14-C5: 1.532
- N19:C15: 1.336
- C13:C8: 1.398
- O1-H20: 0.960
- C2-H21: 1.092
- C5-H22: 1.091
- C6-H23: 1.092
- C6-H24: 1.089
- C7-H25: 1.091
- C7-H26: 1.093
- C9-H27: 1.083
- C10-H28: 1.081
- C11-H29: 1.081
- C12-H30: 1.083
- C14-H31: 1.093
- C14-H32: 1.090
- N19-H33: 1.005

angle: value (degrees)
- O1-C2-C3: 111.5
- O1-C2-C15: 106.0
- C3-C2-C15: 111.6
- C2-C3-C4: 176.4
- C3-C4-C5: 177.8
- C4-C5-C6: 111.3
- C4-C5-C14: 110.3
- C6-C5-C14: 108.6
- C5-C6-C7: 110.8
- C6-C7-C8: 113.4
- C7-C8-C9: 119.1
- C7-C8-C13: 121.8
- C9-C8-C13: 119.0
- C8-C9-C10: 121.4

O=CN(CCCO)COC(F)(F)F:

bond: length (Å)
- O1=C2: 1.215
- C2-N3: 1.361
- N3-C4: 1.463
- C4-C5: 1.524
- C5-C6: 1.522
- C6-O7: 1.412
- N3-C8: 1.419
- C8-O9: 1.444
- O9-C10: 1.341
- C10-F11: 1.339
- C10-F12: 1.317
- C10-F13: 1.338
- C2-H14: 1.098
- C4-H15: 1.088
- C4-H16: 1.090
- C5-H17: 1.091
- C5-H18: 1.091
- C6-H19: 1.089
- C6-H20: 1.095
- O7-H21: 0.965
- C8-H22: 1.088
- C8-H23: 1.085

angle: value (degrees)
- O1-C2-N3: 124.7
- C2-N3-C4: 120.2
- C2-N3-C8: 120.1
- C4-N3-C8: 119.7
- N3-C4-C5: 114.2
- C4-C5-C6: 113.3
- C5-C6-O7: 112.3
- N3-C8-O9: 113.1
- C8-O9-C10: 115.8
- O9-C10-F11: 112.7
- O9-C10-F12: 108.4
- O9-C10-F13: 112.2
- F11-C10-F12: 108.5
- F11-C10-F13: 106.3

C[S@](=O)[C@H]1C(=O)OC[C@H]1c1ccc(C#N)cc1:

bond: length (Å)
- C1-S2: 1.791
- S2=O3: 1.485
- S2-C4: 1.828
- C4-C5: 1.522
- C5=O6: 1.197
- C5-O7: 1.345
- O7-C8: 1.438
- C8-C9: 1.530
- C9-C10: 1.506
- C10:C11: 1.398
- C11:C12: 1.388
- C12:C13: 1.395
- C13-C14: 1.435
- C14#N15: 1.158
- C13:C16: 1.395
- C16:C17: 1.386
- C9-C4: 1.539
- C17:C10: 1.396
- C1-H18: 1.087
- C1-H19: 1.086
- C1-H20: 1.089
- C4-H21: 1.089
- C8-H22: 1.086
- C8-H23: 1.087
- C9-H24: 1.092
- C11-H25: 1.081
- C12-H26: 1.080
- C16-H27: 1.080
- C17-H28: 1.082

angle: value (degrees)
- C1-S2-O3: 107.2
- C1-S2-C4: 97.9
- O3-S2-C4: 106.3
- S2-C4-C5: 110.5
- S2-C4-C9: 112.1
- C5-C4-C9: 102.3
- C4-C5-O6: 127.1
- C4-C5-O7: 109.7
- O6-C5-O7: 123.2
- C5-O7-C8: 110.9
- O7-C8-C9: 105.0
- C8-C9-C10: 115.9
- C8-C9-C4: 101.2
- C10-C9-C4: 118.2